Reaction thermochemistry (calculated, isolated molecules, 298.15 K, ±3 kJ/mol):

reaction	reaction enthalpy (kJ/mol)
CC(C)CC(C)Br + chlorine, ClCl = CC(C)C(Cl)C(C)Br + hydrogen chloride, Cl	-125
CC(C)CC(C)C(=O)N=[N+]=[N-] = CC(C)CC(C)N=C=O + nitrogen, N#N	-234
CC(C)CC(C)C(=O)O + chlorine, ClCl = CC(C)C(Cl)C(C)C(=O)O + hydrogen chloride, Cl	-126
CC(C)CC(C)C(=O)OO + methane, C = ethane, CC + CCCC(C)C(=O)OO	18
CC(C)CC(C)C(C)(C)C + chlorine, ClCl = CC(C)CC(C)C(C)(C)CCl + hydrogen chloride, Cl	-124
CC(C)CC(C)C1CC1 + methane, C = isobutane, CC(C)C + isopropylcyclopropane, CC(C)C1CC1	8